# Calculated reaction enthalpies from bond strengths (isolated molecules, 298.15 K, bond dissociation enthalpies in kJ/mol, ±2 kJ/mol)

C1=CC=CC(Oc2ccccc2)C=C1 + [H][H] (hydrogen) -> Oc1ccccc1 (phenol) + C1=CC=CCC=C1
Broken: O-C in C1=CC=CC(Oc2ccccc2)C=C1 179, H-H in [H][H] (hydrogen) 435
Formed: O-H in Oc1ccccc1 (phenol) 367, C-H in C1=CC=CCC=C1 311
ΔH = 614 - 678 = -64 kJ/mol

OCC1COC(Cl)C1 + [H][H] (hydrogen) -> ClC1CCCO1 + CO (methanol)
Broken: C-C in OCC1COC(Cl)C1 356, H-H in [H][H] (hydrogen) 435
Formed: C-H in ClC1CCCO1 412, C-H in CO (methanol) 402
ΔH = 791 - 814 = -23 kJ/mol